# Computed electron affinities of radicals (gas phase, 298.15 K, ±0.02 eV)

radical,anion,electron affinity (eV)
O=C1CCC(CO)C[C]1Br,O=C1CCC(CO)C[C-]1Br,2.107
O=C1CCC(CO)C[C]1CO,O=C1CCC(CO)C[C-]1CO,2.122
O=C1[CH]CC(CO)CC1C(F)(F)F,O=C1[CH-]CC(CO)CC1C(F)(F)F,2.140
O=C1[CH]CC(CO)CC1Br,O=C1[CH-]CC(CO)CC1Br,2.141
O=C1[CH]CC(CO)CC1CO,O=C1[CH-]CC(CO)CC1CO,2.189
[O]CC1CCC(=O)C(CO)C1,O=C1CCC(C[O-])CC1CO,2.451
[O]CC1CCC(=O)C(C(F)(F)F)C1,O=C1CCC(C[O-])CC1C(F)(F)F,2.521
[O]CC1CC(CO)CCC1=O,O=C1CCC(CO)CC1C[O-],2.577
O=C1CCC(CO)C[C]1C(F)(F)F,O=C1CCC(CO)C[C-]1C(F)(F)F,2.580
[O]CC1CCC(=O)C(Br)C1,O=C1CCC(C[O-])CC1Br,2.583